Relaxed molecules, computed positions (Å). Atoms in the order of the SMILES, hydrogens last

C1: at (-1.47, -1.43, 3.23)
C2: at (-0.53, -0.53, 2.91)
C3: at (-0.33, 0.12, 1.57)
C4: at (-1.37, -0.33, 0.54)
C5: at (-1.20, 0.26, -0.87)
C6: at (-2.02, -0.50, -1.87)
C7: at (-1.52, -1.09, -2.95)
S8: at (-1.75, 2.00, -0.88)
C9: at (-1.06, 2.44, -2.47)
O10: at (-0.95, 2.75, 0.12)
C11: at (1.08, -0.12, 1.07)
C12: at (1.86, 0.95, 0.62)
C13: at (3.14, 0.74, 0.11)
C14: at (3.62, -0.56, 0.06)
F15: at (4.85, -0.77, -0.43)
C16: at (2.88, -1.64, 0.50)
C17: at (1.60, -1.41, 1.00)
H18: at (-2.20, -1.78, 2.52)
H19: at (-1.52, -1.83, 4.23)
H20: at (0.18, -0.22, 3.67)
H21: at (-0.44, 1.20, 1.71)
H22: at (-2.38, -0.10, 0.90)
H23: at (-1.32, -1.42, 0.43)
H24: at (-0.15, 0.26, -1.16)
H25: at (-3.08, -0.57, -1.66)
H26: at (-2.15, -1.65, -3.62)
H27: at (-0.46, -1.04, -3.18)
H28: at (0.02, 2.27, -2.44)
H29: at (-1.53, 1.85, -3.26)
H30: at (-1.27, 3.50, -2.62)
H31: at (1.45, 1.95, 0.65)
H32: at (3.75, 1.55, -0.23)
H33: at (3.29, -2.63, 0.44)
H34: at (1.01, -2.24, 1.36)

Bonds of each atom but hydrogen, with their lengths:
C1: C2 1.34, H18 1.08, H19 1.08
C2: C1 1.34, C3 1.50, H20 1.09
C3: C2 1.50, C4 1.53, C11 1.52, H21 1.09
C4: C3 1.53, C5 1.54, H22 1.10, H23 1.10
C5: C4 1.54, C6 1.50, S8 1.82, H24 1.09
C6: C5 1.50, C7 1.33, H25 1.08
C7: C6 1.33, H26 1.08, H27 1.09
S8: C5 1.82, C9 1.79, O10 1.48
C9: S8 1.79, H28 1.09, H29 1.09, H30 1.09
O10: S8 1.48
C11: C3 1.52, C12 1.40, C17 1.39
C12: C11 1.40, C13 1.39, H31 1.08
C13: C12 1.39, C14 1.39, H32 1.07
C14: C13 1.39, F15 1.34, C16 1.38
F15: C14 1.34
C16: C14 1.38, C17 1.39, H33 1.07
C17: C11 1.39, C16 1.39, H34 1.08

Double bonds: C1=C2, C6=C7, S8=O10
Aromatic bonds: C11:C12, C11:C17, C12:C13, C13:C14, C14:C16, C16:C17

C3 [C@H]: H21, C4, C11 anticlockwise seen from C2
C5 [C@@H]: H24, C6, S8 clockwise seen from C4

SMILES: C=C[C@H](C[C@@H](C=C)[S@](C)=O)c1ccc(F)cc1

C1: at (3.55, -1.85, 0.98)
O2: at (2.77, -1.22, -0.04)
C3: at (1.45, -1.22, 0.19)
O4: at (0.94, -1.74, 1.15)
C5: at (0.69, -0.45, -0.86)
C6: at (-0.66, -1.06, -1.24)
C7: at (-1.52, 0.15, -1.62)
C8: at (-1.14, 1.22, -0.61)
C9: at (-1.91, 1.10, 0.68)
C10: at (-2.19, 2.27, 1.51)
O11: at (-3.21, 1.70, 0.67)
C12: at (0.33, 0.94, -0.31)
O13: at (1.09, 1.67, 0.27)
H14: at (3.42, -1.33, 1.92)
H15: at (3.25, -2.89, 1.10)
H16: at (4.58, -1.78, 0.64)
H17: at (1.33, -0.30, -1.73)
H18: at (-0.57, -1.79, -2.04)
H19: at (-1.07, -1.57, -0.37)
H20: at (-1.27, 0.48, -2.63)
H21: at (-2.59, -0.07, -1.60)
H22: at (-1.25, 2.24, -0.97)
H23: at (-1.88, 0.13, 1.16)
H24: at (-2.35, 2.15, 2.57)
H25: at (-1.82, 3.23, 1.18)

Bonds of each atom but hydrogen, with their lengths:
C1: O2 1.43, H14 1.08, H15 1.09, H16 1.09
O2: C1 1.43, C3 1.34
C3: O2 1.34, O4 1.21, C5 1.51
O4: C3 1.21
C5: C3 1.51, C6 1.53, C12 1.54, H17 1.09
C6: C5 1.53, C7 1.53, H18 1.09, H19 1.09
C7: C6 1.53, C8 1.52, H20 1.09, H21 1.09
C8: C7 1.52, C9 1.51, C12 1.53, H22 1.09
C9: C8 1.51, C10 1.46, O11 1.43, H23 1.08
C10: C9 1.46, O11 1.44, H24 1.08, H25 1.08
O11: C9 1.43, C10 1.44
C12: C5 1.54, C8 1.53, O13 1.20
O13: C12 1.20

Double bonds: C3=O4, C12=O13

C8 [C@@H]: H22, C9, C12 clockwise seen from C7

SMILES: COC(=O)[C@H]1CC[C@@H]([C@H]2CO2)C1=O

O1: at (0.80, -2.17, 2.04)
C2: at (0.18, -2.06, 3.07)
O3: at (0.62, -2.57, 4.23)
C4: at (-1.13, -1.34, 3.23)
C5: at (-1.59, -0.77, 1.90)
C6: at (-0.62, 0.28, 1.40)
O7: at (0.03, 0.98, 2.14)
N8: at (-0.62, 0.43, 0.01)
C9: at (0.48, 0.21, -0.60)
C10: at (0.63, 0.42, -2.06)
C11: at (1.54, 1.61, -2.49)
C12: at (0.54, 1.87, -3.64)
C13: at (-0.51, 1.05, -2.87)
H14: at (1.46, -3.00, 4.04)
H15: at (-0.99, -0.55, 3.96)
H16: at (-1.85, -2.04, 3.64)
H17: at (-1.70, -1.55, 1.15)
H18: at (-2.56, -0.29, 2.01)
H19: at (1.36, -0.13, -0.05)
H20: at (1.00, -0.50, -2.52)
H21: at (2.57, 1.40, -2.75)
H22: at (1.50, 2.41, -1.75)
H23: at (0.30, 2.90, -3.88)
H24: at (0.85, 1.36, -4.55)
H25: at (-1.16, 0.38, -3.43)
H26: at (-1.12, 1.68, -2.22)

Bonds of each atom but hydrogen, with their lengths:
O1: C2 1.21
C2: O1 1.21, O3 1.34, C4 1.50
O3: C2 1.34, H14 0.96
C4: C2 1.50, C5 1.52, H15 1.08, H16 1.08
C5: C4 1.52, C6 1.51, H17 1.09, H18 1.09
C6: C5 1.51, O7 1.21, N8 1.40
O7: C6 1.21
N8: C6 1.40, C9 1.28
C9: N8 1.28, C10 1.48, H19 1.09
C10: C9 1.48, C11 1.56, C13 1.53, H20 1.09
C11: C10 1.56, C12 1.55, H21 1.08, H22 1.09
C12: C11 1.55, C13 1.54, H23 1.08, H24 1.09
C13: C10 1.53, C12 1.54, H25 1.09, H26 1.09

Double bonds: O1=C2, C6=O7, N8=C9

N8=C9 E: C6 and C10 on opposite sides

SMILES: O=C(O)CCC(=O)/N=C/C1CCC1